## Acidities of CN(C)c1cccc(C(=O)OCC=O)c1, computed (isolated molecules, 298.15 K, ±0.03 eV)

| ion formed | atom | deprotonation enthalpy (eV) |
| --- | --- | --- |
| CN(C)c1cccc(C(=O)O[CH-]C=O)c1 | C | 15.398 |